Distorted molecules, calculated forces (eV/Å, ±0.009) and positions (Å). Atoms in the order of the SMILES, hydrogens last

## OOCCc1ccccc1

Energy above the relaxed shape: 7.838 eV

Forces:
O1 1.078 -17.753 -8.829
O2 -3.036 5.776 -5.449
C3 3.494 -4.890 8.087
C4 7.027 5.348 -5.053
C5 -6.603 -6.152 1.727
C6 3.051 -0.873 3.878
C7 13.860 5.470 7.168
C8 -5.490 -7.406 2.234
C9 4.632 2.744 0.303
C10 -3.967 -1.247 -0.193
H11 1.509 14.645 10.941
H12 -1.595 0.052 -2.508
H13 -1.895 1.801 -1.095
H14 -0.804 1.199 -0.190
H15 -0.254 -0.134 2.345
H16 -0.314 1.304 -2.131
H17 -12.061 -1.472 -10.272
H18 1.235 2.150 -0.331
H19 -0.252 -1.089 1.371
H20 0.386 0.525 -2.000

Positions:
O1 2.593 2.856 0.826
O2 1.480 2.964 0.147
C3 0.489 2.026 0.005
C4 0.970 0.646 -0.435
C5 0.171 -0.413 -0.411
C6 -1.009 -0.615 -1.382
C7 -2.000 -1.588 -1.163
C8 -1.777 -2.179 -0.015
C9 -0.850 -2.128 0.917
C10 0.281 -1.206 0.788
H11 2.727 3.455 1.306
H12 0.372 1.829 1.217
H13 -0.316 2.278 -0.566
H14 1.944 0.309 0.023
H15 1.265 0.816 -1.616
H16 -0.916 0.058 -2.150
H17 -2.626 -1.616 -1.742
H18 -2.517 -3.108 0.196
H19 -0.866 -2.763 1.735
H20 0.799 -1.118 1.792

## O[C@@H]([SiH3])/C=C/CF

Energy above the relaxed shape: 1.239 eV

Forces:
O1 -0.129 -0.732 0.203
C2 -0.321 1.475 0.365
Si3 1.828 1.597 1.717
C4 -7.130 -3.284 -2.071
C5 2.895 4.154 1.865
C6 -1.041 0.075 -6.736
F7 0.424 -0.361 0.530
H8 0.052 0.213 -0.270
H9 1.191 0.204 0.589
H10 -0.749 -1.292 -0.483
H11 -1.066 0.240 -0.935
H12 0.595 -0.561 -0.488
H13 -0.333 0.988 0.517
H14 2.968 -2.322 -0.403
H15 1.899 0.160 3.744
H16 -1.084 -0.555 1.854

Positions:
O1 0.367 -1.757 -1.126
C2 -0.682 -0.927 -0.697
Si3 -1.615 -1.759 0.759
C4 -0.134 0.481 -0.225
C5 1.065 0.788 -0.093
C6 1.533 2.164 0.368
F7 0.469 3.049 0.439
H8 0.766 -1.386 -1.908
H9 -1.505 -0.806 -1.482
H10 -2.104 -3.015 0.377
H11 -0.534 -1.998 1.881
H12 -2.697 -0.831 1.318
H13 -0.969 1.134 -0.169
H14 1.723 0.050 -0.245
H15 2.082 2.107 1.193
H16 2.216 2.559 -0.516

## C=CC(C=C)O/C=C/CC(=O)O

Energy above the relaxed shape: 4.750 eV

Forces:
C1 -1.815 3.447 -2.625
C2 -5.805 -2.193 1.610
C3 -3.211 -4.862 -2.853
C4 0.714 -1.720 -2.452
C5 -1.453 7.507 6.554
O6 -1.490 -1.242 0.563
C7 6.310 5.026 -3.759
C8 -6.189 -3.637 2.125
C9 4.412 1.330 0.759
C10 2.132 -2.765 -8.573
O11 -0.173 -1.036 8.625
O12 -1.016 2.814 -1.594
H13 2.948 0.577 -0.420
H14 1.284 -1.827 1.550
H15 3.962 -0.024 0.498
H16 2.613 1.487 0.270
H17 -2.059 0.910 4.298
H18 3.020 -0.580 -5.293
H19 0.170 -2.977 -2.153
H20 -1.923 -0.214 2.982
H21 1.948 0.386 -1.794
H22 -2.236 0.732 -1.071
H23 -2.056 -0.658 1.773
H24 -0.086 -0.483 0.979

Positions:
C1 0.041 -0.587 2.477
C2 0.768 0.401 1.795
C3 0.115 1.480 1.008
C4 0.170 2.777 1.565
C5 0.786 3.689 0.924
O6 0.696 1.456 -0.358
C7 0.246 0.407 -1.165
C8 -0.468 -0.624 -1.055
C9 -0.850 -1.565 -2.221
C10 -0.679 -2.893 -1.613
O11 -0.502 -3.330 -0.599
O12 -0.345 -3.899 -2.660
H13 -1.151 -0.714 2.496
H14 0.555 -1.241 3.062
H15 1.750 0.516 1.911
H16 -1.054 1.057 0.887
H17 -0.249 2.804 2.449
H18 1.307 3.589 0.128
H19 0.808 4.792 1.540
H20 0.900 0.522 -2.241
H21 -1.188 -0.807 -0.127
H22 -1.845 -1.522 -2.471
H23 -0.075 -1.402 -3.113
H24 -0.395 -4.792 -2.355